# Hydration of the carbonyl group with O by substituent, calculated (gas phase, 298.15 K, ±2 kJ/mol)

| substituent | molecule | product | reaction enthalpy (kJ/mol) |
| --- | --- | --- | --- |
| mercapto | CCC(=O)C(O)S | CCC(O)(O)C(O)S | -26 |
| trifluoromethoxy | CCC(=O)C(O)OC(F)(F)F | CCC(O)(O)C(O)OC(F)(F)F | -33 |
| isopropenyl | C=C(C)C(O)C(=O)CC | C=C(C)C(O)C(O)(O)CC | -20 |
| trimethylsilyl | CCC(=O)C(O)[Si](C)(C)C | CCC(O)(O)C(O)[Si](C)(C)C | -10 |
| 4-aminophenyl | CCC(=O)C(O)c1ccc(N)cc1 | CCC(O)(O)C(O)c1ccc(N)cc1 | -21 |